## Conformers of CSC(C)(C)CC(=O)O (calculated, gas phase, atoms numbered as in the SMILES, hydrogens last, from a machine-learned potential, ±0.4 kJ/mol)

| conformer | shape | relative energy (kJ/mol) |
| --- | --- | --- |
| 1 | C1-S2-C3-C4 -63°; S2-C3-C6-C7 52°; C3-C6-C7-O8 71°; C6-C7-O9-H21 178° | 0.0 |
| 2 | C1-S2-C3-C4 175°; S2-C3-C6-C7 -177°; C3-C6-C7-O8 1°; C6-C7-O9-H21 -179° | 1.7 |
| 3 | C1-S2-C3-C4 54°; S2-C3-C6-C7 175°; C3-C6-C7-O8 76°; C6-C7-O9-H21 179° | 2.4 |
| 4 | C1-S2-C3-C4 -57°; S2-C3-C6-C7 -179°; C3-C6-C7-O8 0°; C6-C7-O9-H21 -180° | 2.7 |
| 5 | C1-S2-C3-C4 70°; S2-C3-C6-C7 -171°; C3-C6-C7-O8 -73°; C6-C7-O9-H21 -179° | 4.0 |